Calculated bond dissociation enthalpy by substituent (gas phase, 298.15 K, ±1.8 kJ/mol)

substituent     molecule                    product                            bond dissociation enthalpy (kJ/mol)
methylthio      CSC(=O)CCC(C)=O             CS[C]=O + [CH2]CC(C)=O             352
H               CC(=O)CCC=O                 [CH2]CC(C)=O + [CH]=O              356
formyl          CC(=O)CCC(=O)C=O            [CH2]CC(C)=O + O=[C]C=O            357
phenyl          CC(=O)CCC(=O)c1ccccc1       [CH2]CC(C)=O + O=[C]c1ccccc1       360
4-chlorophenyl  CC(=O)CCC(=O)c1ccc(Cl)cc1   [CH2]CC(C)=O + O=[C]c1ccc(Cl)cc1   362
4-cyanophenyl   CC(=O)CCC(=O)c1ccc(C#N)cc1  [CH2]CC(C)=O + N#Cc1ccc([C]=O)cc1  364
2-hydroxyethyl  CC(=O)CCC(=O)CCO            [CH2]CC(C)=O + O=[C]CCO            369
methoxy         COC(=O)CCC(C)=O             CO[C]=O + [CH2]CC(C)=O             399